Calculated conformers (isolated molecules, atoms numbered as in the SMILES, hydrogens last, ±0.4 kJ/mol)

**NC[C@@](O)(Cc1nc(OC(F)(F)F)c(F)o1)C[C@@H]1C[C@H](Br)O1**

conformer: shape | ΔE (kJ/mol)
1: H23-N1-C2-C3 87°; N1-C2-C3-O4 55°; C2-C3-O4-H27 -41°; C2-C3-C5-C6 44°; C3-C5-C6-N7 94°; hydrogen bond O4-H···N1 2.15 Å | 0.0
2: H23-N1-C2-C3 -100°; N1-C2-C3-O4 -44°; C2-C3-O4-H27 36°; C2-C3-C5-C6 -55°; C3-C5-C6-N7 100°; hydrogen bond O4-H···N1 2.08 Å | 5.6
3: H23-N1-C2-C3 88°; N1-C2-C3-O4 55°; C2-C3-O4-H27 -39°; C2-C3-C5-C6 -68°; C3-C5-C6-N7 82°; hydrogen bond O4-H···N1 2.15 Å | 5.8
4: H23-N1-C2-C3 179°; N1-C2-C3-O4 58°; C2-C3-O4-H27 160°; C2-C3-C5-C6 -167°; C3-C5-C6-N7 33°; hydrogen bond O4-H···N7 1.96 Å | 6.1
5: H23-N1-C2-C3 144°; N1-C2-C3-O4 -39°; C2-C3-O4-H27 29°; C2-C3-C5-C6 -62°; C3-C5-C6-N7 92°; hydrogen bond O4-H···N1 1.98 Å | 11.7

**NC[C@@](O)(Cc1nc(OC(F)(F)F)c(F)o1)C[C@H]1C[C@H](Br)O1**

1: H23-N1-C2-C3 154°; N1-C2-C3-O4 -58°; C2-C3-O4-H27 41°; C2-C3-C5-C6 50°; C3-C5-C6-N7 -90°; hydrogen bond O4-H···N1 2.23 Å | 0.0
2: H23-N1-C2-C3 -88°; N1-C2-C3-O4 -59°; C2-C3-O4-H27 42°; C2-C3-C5-C6 53°; C3-C5-C6-N7 -89°; hydrogen bond O4-H···N1 2.24 Å | 0.1
3: H23-N1-C2-C3 180°; N1-C2-C3-O4 62°; C2-C3-O4-H27 -163°; C2-C3-C5-C6 65°; C3-C5-C6-N7 83°; hydrogen bond O4-H···O22 1.95 Å | 1.4
4: H23-N1-C2-C3 -179°; N1-C2-C3-O4 -58°; C2-C3-O4-H27 -167°; C2-C3-C5-C6 62°; C3-C5-C6-N7 51°; hydrogen bond O4-H···O22 2.01 Å | 1.8
5: H23-N1-C2-C3 90°; N1-C2-C3-O4 52°; C2-C3-O4-H27 -38°; C2-C3-C5-C6 75°; C3-C5-C6-N7 -26°; hydrogen bond O4-H···N1 2.11 Å | 6.1

**NC[C@@](O)(Cc1nnc2nnsc2n1)OC/C=N/O**

1: H20-N1-C2-C3 175°; N1-C2-C3-O4 51°; C2-C3-O4-H24 159°; C2-C3-C5-C6 174°; C3-C5-C6-N7 68°; hydrogen bond O4-H···N7 2.04 Å | 0.0
2: H20-N1-C2-C3 -168°; N1-C2-C3-O4 51°; C2-C3-O4-H24 -34°; C2-C3-C5-C6 67°; C3-C5-C6-N7 96°; hydrogen bond O4-H···N1 2.05 Å | 0.9
3: H20-N1-C2-C3 174°; N1-C2-C3-O4 179°; C2-C3-O4-H24 133°; C2-C3-C5-C6 -166°; C3-C5-C6-N7 60°; hydrogen bond O4-H···N7 1.91 Å | 2.0
4: H20-N1-C2-C3 75°; N1-C2-C3-O4 170°; C2-C3-O4-H24 166°; C2-C3-C5-C6 172°; C3-C5-C6-N7 54°; hydrogen bond O4-H···N7 2.01 Å | 7.1
5: H20-N1-C2-C3 -58°; N1-C2-C3-O4 56°; C2-C3-O4-H24 171°; C2-C3-C5-C6 164°; C3-C5-C6-N7 60°; hydrogen bond O4-H···N7 2.09 Å | 7.7

**NC[C@@](O)(Cc1nnc2nnsc2n1)OC/C=N\O**

1: H20-N1-C2-C3 -159°; N1-C2-C3-O4 48°; C2-C3-O4-H24 -33°; C2-C3-C5-C6 -80°; C3-C5-C6-N7 76°; hydrogen bond O4-H···N1 2.04 Å | 0.0
2: H20-N1-C2-C3 65°; N1-C2-C3-O4 -63°; C2-C3-O4-H24 165°; C2-C3-C5-C6 173°; C3-C5-C6-N7 51°; hydrogen bond O4-H···N7 1.97 Å | 0.5
3: H20-N1-C2-C3 -67°; N1-C2-C3-O4 -62°; C2-C3-O4-H24 164°; C2-C3-C5-C6 171°; C3-C5-C6-N7 55°; hydrogen bond O4-H···N7 1.99 Å | 3.9
4: H20-N1-C2-C3 -162°; N1-C2-C3-O4 49°; C2-C3-O4-H24 -34°; C2-C3-C5-C6 -72°; C3-C5-C6-N7 78°; hydrogen bond O4-H···N1 2.05 Å | 9.9

**NCC(O)(O)OC/C(=N\O)c1ccn[nH]1**

1: H16-N1-C2-C3 162°; N1-C2-C3-O4 -49°; C2-C3-O4-H20 36°; C2-C3-O5-H21 165°; C2-C3-O6-C7 65°; hydrogen bond O4-H···N1 2.09 Å | 0.0
2: H16-N1-C2-C3 161°; N1-C2-C3-O4 72°; C2-C3-O4-H20 -136°; C2-C3-O5-H21 30°; C2-C3-O6-C7 178°; hydrogen bond O5-H···N1 2.07 Å | 1.0
3: H16-N1-C2-C3 -74°; N1-C2-C3-O4 -172°; C2-C3-O4-H20 123°; C2-C3-O5-H21 38°; C2-C3-O6-C7 172°; hydrogen bond O5-H···N1 2.13 Å | 2.3
4: H16-N1-C2-C3 -78°; N1-C2-C3-O4 74°; C2-C3-O4-H20 -166°; C2-C3-O5-H21 33°; C2-C3-O6-C7 78°; hydrogen bond O5-H···N1 2.07 Å; hydrogen bond N15-H···O6 2.00 Å | 2.6

**NC[C@@H](O)[C@@H]1C[C@](O)([N+](=O)[O-])[C@@H]1OC(F)(F)F**

1: H18-N1-C2-C3 79°; N1-C2-C3-O4 56°; C2-C3-O4-H23 -41°; C2-C3-C5-C6 -177°; C6-C7-O8-H27 -167°; hydrogen bond O4-H···N1 2.19 Å; hydrogen bond O8-H···O10 2.06 Å | 0.0
2: H18-N1-C2-C3 -62°; N1-C2-C3-O4 62°; C2-C3-O4-H23 -77°; C2-C3-C5-C6 -177°; C6-C7-O8-H27 -169° | 12.5
3: H18-N1-C2-C3 44°; N1-C2-C3-O4 -55°; C2-C3-O4-H23 -73°; C2-C3-C5-C6 -179°; C6-C7-O8-H27 -168° | 13.9
4: H18-N1-C2-C3 -177°; N1-C2-C3-O4 -64°; C2-C3-O4-H23 -174°; C2-C3-C5-C6 174°; C6-C7-O8-H27 -172° | 16.0
5: H18-N1-C2-C3 -55°; N1-C2-C3-O4 172°; C2-C3-O4-H23 180°; C2-C3-C5-C6 -79°; C6-C7-O8-H27 -163°; hydrogen bond O4-H···O13 2.23 Å; hydrogen bond O8-H···O10 2.03 Å | 18.3